Vibrations, computed (isolated molecules, harmonic)

**CN(C)/C=C\C=C\B(O)O, C6H12BNO2**

Frequencies (harmonic, cm-1): 40, 49, 74, 118, 163, 189, 206, 214, 288, 296, 330, 435, 440, 489, 503, 519, 559, 659, 727, 783, 839, 859, 862, 957, 1013, 1022, 1036, 1046, 1091, 1128, 1144, 1169, 1220, 1288, 1305, 1346, 1371, 1404, 1422, 1452, 1460, 1490, 1492, 1503, 1520, 1536, 1640, 1676, 2992, 2996, 3084, 3093, 3112, 3133, 3138, 3150, 3170, 3209, 3864, 3897
Zero-point energy: 116.1 kcal/mol
Entropy at 298.15 K (vibrations below 60 cm^-1 counted as 60): 446.9 J/(mol K)
Rotational constants (GHz): 3.556, 0.476, 0.425

**C1CC[C@H]2OCCCC[C@@H]2CNC1, C11H21NO**

Frequencies (harmonic, cm-1): 74, 87, 140, 187, 198, 211, 273, 293, 304, 322, 353, 374, 397, 423, 484, 496, 534, 578, 633, 731, 745, 797, 804, 826, 866, 878, 897, 929, 950, 963, 980, 1007, 1019, 1036, 1054, 1085, 1096, 1112, 1148, 1156, 1163, 1170, 1189, 1203, 1221, 1248, 1252, 1268, 1290, 1301, 1305, 1316, 1334, 1349, 1363, 1370, 1376, 1379, 1394, 1395, 1398, 1407, 1412, 1418, 1427, 1483, 1488, 1489, 1490, 1490, 1500, 1502, 1507, 1513, 1530, 2933, 2988, 3008, 3013, 3026, 3028, 3029, 3031, 3033, 3037, 3042, 3055, 3064, 3068, 3070, 3076, 3077, 3080, 3089, 3092, 3570
Zero-point energy: 198.4 kcal/mol
Entropy at 298.15 K (vibrations below 60 cm^-1 counted as 60): 442.5 J/(mol K)
Rotational constants (GHz): 1.294, 0.602, 0.492

**C#CCC(=O)Nc1cccc(CN)c1, C11H12N2O**

Frequencies (harmonic, cm-1): 23, 48, 55, 78, 83, 143, 178, 231, 256, 275, 309, 314, 361, 424, 453, 508, 528, 539, 570, 612, 646, 652, 669, 683, 708, 792, 805, 857, 899, 909, 926, 948, 971, 1000, 1000, 1015, 1032, 1070, 1117, 1178, 1185, 1193, 1234, 1257, 1270, 1314, 1318, 1343, 1353, 1426, 1455, 1462, 1514, 1530, 1593, 1643, 1656, 1664, 1754, 2175, 2998, 3054, 3069, 3113, 3175, 3176, 3196, 3256, 3459, 3502, 3588, 3592
Zero-point energy: 132.1 kcal/mol
Entropy at 298.15 K (vibrations below 60 cm^-1 counted as 60): 490.6 J/(mol K)
Rotational constants (GHz): 1.078, 0.399, 0.295

**CCO[C@]1(NO)[C@H](C)[C@H](CO)[C@](C)([Si](C)(C)C)[C@@H]1S(C)(=O)=O, C14H31NO5SSi**

Frequencies (harmonic, cm-1): 38, 59, 76, 89, 94, 116, 121, 129, 135, 141, 155, 158, 174, 184, 189, 196, 211, 213, 221, 240, 244, 256, 262, 266, 269, 276, 278, 289, 295, 303, 315, 332, 339, 348, 356, 374, 378, 403, 434, 471, 479, 536, 542, 560, 630, 653, 673, 690, 699, 704, 706, 741, 754, 769, 783, 799, 824, 824, 854, 867, 868, 874, 890, 904, 916, 972, 981, 986, 999, 1006, 1025, 1033, 1042, 1077, 1088, 1103, 1113, 1143, 1146, 1152, 1161, 1182, 1189, 1197, 1234, 1240, 1275, 1284, 1287, 1297, 1302, 1320, 1327, 1336, 1345, 1361, 1366, 1379, 1384, 1401, 1408, 1414, 1418, 1437, 1446, 1458, 1462, 1464, 1471, 1473, 1479, 1482, 1492, 1496, 1499, 1501, 1509, 1509, 1515, 1517, 1530, 1536, 3011, 3026, 3028, 3028, 3029, 3033, 3035, 3043, 3045, 3061, 3069, 3078, 3100, 3102, 3103, 3108, 3109, 3110, 3113, 3121, 3126, 3126, 3135, 3137, 3138, 3143, 3190, 3230, 3465, 3657, 3827
Zero-point energy: 285.5 kcal/mol
Entropy at 298.15 K (vibrations below 60 cm^-1 counted as 60): 714.3 J/(mol K)
Rotational constants (GHz): 0.365, 0.223, 0.197